Computed bond dissociation enthalpies (isolated molecules, 298.15 K, ±1.9 kJ/mol)

CCNCS:

bond: radicals formed; bond dissociation enthalpy (kJ/mol)
C-H: [CH2]CNCS + [H]; 425.7
N-H: CC[N]CS + [H]; 400.2
C-H: C[CH]NCS + [H]; 384.1
C-H: CCN[CH]S + [H]; 376.2
S-H: CCNC[S] + [H]; 363.9
C-N: [CH2]C + [NH]CS; 349.3
C-C: [CH3] + [CH2]NCS; 345.8
C-N: CC[NH] + [CH2]S; 327.5
C-S: [CH2]NCC + [SH]; 288.6

CC(=O)CCCCCO:

O-H: CC(=O)CCCCC[O] + [H]; 442.7
C-H: CC(=O)CCC[CH]CO + [H]; 415.5
C-H: CC(=O)C[CH]CCCO + [H]; 407.6
C-H: CC(=O)CC[CH]CCO + [H]; 403.5
C-H: [CH2]C(=O)CCCCCO + [H]; 403.1
C-O: [CH2]CCCCC(C)=O + [OH]; 399.8
C-H: CC(=O)CCCC[CH]O + [H]; 394.0
C-H: CC(=O)[CH]CCCCO + [H]; 384.3
C-C: [CH2]CCC(C)=O + [CH2]CO; 379.8
C-C: [CH2]CC(C)=O + [CH2]CCO; 379.2
C-C: [CH2]CCCC(C)=O + [CH2]O; 366.7
C-C: [CH3] + O=[C]CCCCCO; 359.0
C-C: [CH2]C(C)=O + [CH2]CCCO; 358.2
C-C: C[C]=O + [CH2]CCCCO; 357.0

NCc1ccco1:

C-H: NCc1[c]cco1 + [H]; 501.5
C-H: NCc1c[c]co1 + [H]; 500.9
C-H: NCc1cc[c]o1 + [H]; 500.7
C-C: [CH2]N + [c]1ccco1; 438.0
N-H: [NH]Cc1ccco1 + [H]; 425.3
C-H: N[CH]c1ccco1 + [H]; 331.8
C-N: [NH2] + [CH2]c1ccco1; 294.2

N#CC1CCCC1=O:

C-C: [C]#N + O=C1[CH]CCC1; 456.8
C-H: N#CC1[CH]CCC1=O + [H]; 419.6
C-H: N#CC1C[CH]CC1=O + [H]; 416.1
C-H: N#CC1CC[CH]C1=O + [H]; 383.3
C-H: N#C[C]1CCCC1=O + [H]; 359.3

CN(C)N1CCCCC1:

C-H: CN(C)N1C[CH]CCC1 + [H]; 419.5
C-H: CN(C)N1CC[CH]CC1 + [H]; 415.3
C-H: [CH2]N(C)N1CCCCC1 + [H]; 386.7
C-H: CN(C)N1[CH]CCCC1 + [H]; 385.6
C-N: [CH3] + C[N]N1CCCCC1; 266.4
N-N: C[N]C + C1CC[N]CC1; 240.8